Calculated heats of reaction (gas phase, 298.15 K, ±0.8 kcal/mol)

{"reaction": "CC(=O)NC=CC(=O)CC(=O)O + ClCl (chlorine) = O=C(O)CC(=O)C=CNC(=O)CCl + Cl (hydrogen chloride)", "type": "chlorination of a saturated carbon", "delta_h_kcal_per_mol": -24.5, "delta_g_kcal_per_mol": -23.5}
{"reaction": "CC(=O)NC=CC(=O)CC(=O)O + BrBr (bromine) = CC(=O)NC(Br)C(Br)C(=O)CC(=O)O", "type": "addition of bromine to the C=C bond", "delta_h_kcal_per_mol": -14.7, "delta_g_kcal_per_mol": -3.3}
{"reaction": "CC(=O)NC=CC(=O)CC(=O)O + CN (methylamine) = CN=C(C=CNC(C)=O)CC(=O)O + O (water)", "type": "imine formation with methylamine", "delta_h_kcal_per_mol": 0.2, "delta_g_kcal_per_mol": 1.1}
{"reaction": "CC(=O)NC=CC(=O)CC(=O)O + O (water) = CC(=O)O (acetic acid) + NC=CC(=O)CC(=O)O", "type": "hydrolysis of the C(=O)-N bond", "delta_h_kcal_per_mol": 0.2, "delta_g_kcal_per_mol": -1.3}
{"reaction": "CC(=O)NC=CC(=O)CC1CC1 + C (methane) = C=CNC(C)=O + CC(=O)CC1CC1 ((2-oxopropyl)cyclopropane)", "type": "exchange of groups with methane", "delta_h_kcal_per_mol": 12.7, "delta_g_kcal_per_mol": 9.1}
{"reaction": "CC(=O)NC=CC(=O)CC1CC1 + BrBr (bromine) = CC(=O)NC(Br)C(Br)C(=O)CC1CC1", "type": "addition of bromine to the C=C bond", "delta_h_kcal_per_mol": -16.2, "delta_g_kcal_per_mol": -4.5}
{"reaction": "CC(=O)NC=CC(=O)CC1CC1 + [H][H] (hydrogen) = CCCCC(=O)C=CNC(C)=O", "type": "opening of the three-membered ring with hydrogen", "delta_h_kcal_per_mol": -36.7, "delta_g_kcal_per_mol": -28.8}
{"reaction": "CC(=O)NC=CC(=O)CC1CC1 + CO (methanol) = COC(O)(C=CNC(C)=O)CC1CC1", "type": "addition of methanol to the carbonyl group", "delta_h_kcal_per_mol": -1.5, "delta_g_kcal_per_mol": 11.6}
{"reaction": "CC(=O)NCC(=O)C=CCF + O (water) = CC(=O)NCC(=O)CC(O)CF", "type": "addition of water to the C=C bond", "delta_h_kcal_per_mol": -10.1, "delta_g_kcal_per_mol": 3.0}
{"reaction": "CC(=O)NCC(=O)C=CCF + CN (methylamine) = CN=C(C=CCF)CNC(C)=O + O (water)", "type": "imine formation with methylamine", "delta_h_kcal_per_mol": -1.5, "delta_g_kcal_per_mol": -0.1}
{"reaction": "CC(=O)NCC(=O)C=CCF + ClCl (chlorine) = O=C(C=CCF)CNC(=O)CCl + Cl (hydrogen chloride)", "type": "chlorination of a saturated carbon", "delta_h_kcal_per_mol": -25.7, "delta_g_kcal_per_mol": -24.4}
{"reaction": "CC(=O)NCC(=O)C=CCF + C (methane) = CCNC(C)=O + O=CC=CCF", "type": "exchange of groups with methane", "delta_h_kcal_per_mol": 9.9, "delta_g_kcal_per_mol": 7.6}
{"reaction": "CC(=O)NCC(=O)C=Cc1ccc(C)cc1 + C=CC=C (1,3-butadiene) = CC(=O)NCC(=O)C1CC=CCC1c1ccc(C)cc1", "type": "Diels-Alder reaction with 1,3-butadiene", "delta_h_kcal_per_mol": -34.4, "delta_g_kcal_per_mol": -18.9}
{"reaction": "CC(=O)NCC(=O)C=Cc1ccc(C)cc1 + [H][H] (hydrogen) = CC(=O)NCC(O)C=Cc1ccc(C)cc1", "type": "hydrogenation of the C=O bond", "delta_h_kcal_per_mol": -11.6, "delta_g_kcal_per_mol": -2.7}
{"reaction": "CC(=O)NCC(=O)C=Cc1ccc(C)cc1 + O[N+](=O)[O-] (nitric acid) = CC(=O)NCC(=O)C=Cc1ccc(C)cc1[N+](=O)[O-] + O (water)", "type": "nitration of the aromatic ring with nitric acid", "delta_h_kcal_per_mol": -25.9, "delta_g_kcal_per_mol": -24.0}
{"reaction": "CC(=O)NCC(=O)C=Cc1ccc(C)cc1 + Cl (hydrogen chloride) = CC(=O)NCC(=O)CC(Cl)c1ccc(C)cc1", "type": "addition of hydrogen chloride to the C=C bond", "delta_h_kcal_per_mol": -9.4, "delta_g_kcal_per_mol": 1.6}
{"reaction": "CC(=O)NCC(=O)C=Cc1ccc(Cl)cc1 + CN (methylamine) = CN=C(C=Cc1ccc(Cl)cc1)CNC(C)=O + O (water)", "type": "imine formation with methylamine", "delta_h_kcal_per_mol": -0.8, "delta_g_kcal_per_mol": 1.2}
{"reaction": "CC(=O)NCC(=O)C=Cc1ccc(Cl)cc1 + O[N+](=O)[O-] (nitric acid) = CC(=O)NCC(=O)C=Cc1ccc(Cl)c([N+](=O)[O-])c1 + O (water)", "type": "nitration of the aromatic ring with nitric acid", "delta_h_kcal_per_mol": -22.2, "delta_g_kcal_per_mol": -20.7}
{"reaction": "CC(=O)NCC(=O)C=Cc1ccc(Cl)cc1 + O (water) = CC(=O)O (acetic acid) + NCC(=O)C=Cc1ccc(Cl)cc1", "type": "hydrolysis of the C(=O)-N bond", "delta_h_kcal_per_mol": 6.7, "delta_g_kcal_per_mol": 4.6}
{"reaction": "CC(=O)NCC(=O)C=Cc1ccc(Cl)cc1 + ClCl (chlorine) = CC(=O)NC(Cl)C(=O)C=Cc1ccc(Cl)cc1 + Cl (hydrogen chloride)", "type": "chlorination of a saturated carbon", "delta_h_kcal_per_mol": -28.9, "delta_g_kcal_per_mol": -28.0}
{"reaction": "CC(=O)OC=CC(=O)C[SiH3] + ClCl (chlorine) = O=C(C=COC(=O)CCl)C[SiH3] + Cl (hydrogen chloride)", "type": "chlorination of a saturated carbon", "delta_h_kcal_per_mol": -21.9, "delta_g_kcal_per_mol": -21.0}
{"reaction": "CC(=O)OC=CC(=O)C[SiH3] + Br (hydrogen bromide) = CC(=O)OCC(Br)C(=O)C[SiH3]", "type": "addition of hydrogen bromide to the C=C bond", "delta_h_kcal_per_mol": -13.3, "delta_g_kcal_per_mol": -2.2}
{"reaction": "CC(=O)OC=CC(=O)C[SiH3] + [H][H] (hydrogen) = CC(=O)OCCC(=O)C[SiH3]", "type": "hydrogenation of the C=C bond", "delta_h_kcal_per_mol": -27.7, "delta_g_kcal_per_mol": -18.9}
{"reaction": "CC(=O)OC=CC(=O)C[SiH3] + C (methane) = CC(=O)OC=CC=O + CC[SiH3]", "type": "exchange of groups with methane", "delta_h_kcal_per_mol": 10.3, "delta_g_kcal_per_mol": 8.0}
{"reaction": "CC(=O)OCC(=O)C=CS(C)(=O)=O + [H][H] (hydrogen) = CC(=O)OCC(=O)CCS(C)(=O)=O", "type": "hydrogenation of the C=C bond", "delta_h_kcal_per_mol": -34.3, "delta_g_kcal_per_mol": -25.1}
{"reaction": "CC(=O)OCC(=O)C=CS(C)(=O)=O + C (methane) = CC (ethane) + CS(=O)(=O)C=CC(=O)COC=O", "type": "exchange of groups with methane", "delta_h_kcal_per_mol": 10.7, "delta_g_kcal_per_mol": 10.3}
{"reaction": "CC(=O)OCC(=O)C=CS(C)(=O)=O + BrBr (bromine) = CC(=O)OCC(=O)C(Br)C(Br)S(C)(=O)=O", "type": "addition of bromine to the C=C bond", "delta_h_kcal_per_mol": -22.3, "delta_g_kcal_per_mol": -10.0}
{"reaction": "CC(=O)OCC(=O)C=CS(C)(=O)=O + Cl (hydrogen chloride) = CC(=O)OCC(=O)C(Cl)CS(C)(=O)=O", "type": "addition of hydrogen chloride to the C=C bond", "delta_h_kcal_per_mol": -16.9, "delta_g_kcal_per_mol": -4.9}
{"reaction": "CC(C)(C)C=CC(=O)COC(F)(F)F + C=CC=C (1,3-butadiene) = CC(C)(C)C1CC=CCC1C(=O)COC(F)(F)F", "type": "Diels-Alder reaction with 1,3-butadiene", "delta_h_kcal_per_mol": -31.9, "delta_g_kcal_per_mol": -15.5}
{"reaction": "CC(C)(C)C=CC(=O)COC(F)(F)F + C#N (hydrogen cyanide) = CC(C)(C)C=CC(O)(C#N)COC(F)(F)F", "type": "addition of hydrogen cyanide to the carbonyl group", "delta_h_kcal_per_mol": -9.1, "delta_g_kcal_per_mol": 2.6}
{"reaction": "CC(C)(C)C=CC(=O)COC(F)(F)F + Br (hydrogen bromide) = CC(C)(C)CC(Br)C(=O)COC(F)(F)F", "type": "addition of hydrogen bromide to the C=C bond", "delta_h_kcal_per_mol": -12.4, "delta_g_kcal_per_mol": -0.7}
{"reaction": "CC(C)(C)C=CC(=O)COC(F)(F)F + CO (methanol) = COC(O)(C=CC(C)(C)C)COC(F)(F)F", "type": "addition of methanol to the carbonyl group", "delta_h_kcal_per_mol": -8.1, "delta_g_kcal_per_mol": 5.8}